Calculated enthalpies of homolysis (isolated molecules, 298.15 K, some bonds left out, ±2 kJ/mol)

**CP(C)N(CCO)C(=O)C1CNCC(CO)(C(N)=O)C1**

bond  radicals formed                                                    enthalpy of homolysis (kJ/mol)
C-P   [CH3] (methyl radical) + C[P]N(CCO)C(=O)C1CNCC(CO)(C(N)=O)C1       310.8
C-N   CP(C)[N]C(=O)C1CNCC(CO)(C(N)=O)C1 + [CH2]CO                        318.7
N-P   C[P]C + NC(=O)C1(CO)CNCC(C(=O)[N]CCO)C1                            332.8
C-C   CP(C)N([C]=O)CCO + NC(=O)C1(CO)C[CH]CNC1                           339.7
C-N   CP(C)[N]CCO + NC(=O)C1(CO)CNCC([C]=O)C1                            340.8
C-C   [CH2]N(C(=O)C1CNCC(CO)(C(N)=O)C1)P(C)C + [CH2]O                    343.1
C-C   CP(C)N(CCO)C(=O)C1CNC[C](C(N)=O)C1 + [CH2]O                        349.2
C-C   CP(C)N(CCO)C(=O)C1CNC[C](CO)C1 + N[C]=O                            364.1
C-H   CP(C)N(C[CH]O)C(=O)C1CNCC(CO)(C(N)=O)C1 + [H] (hydrogen atom)      369.7
C-H   CP(C)N(CCO)C(=O)C1[CH]NCC(CO)(C(N)=O)C1 + [H] (hydrogen atom)      378.1
C-H   CP(C)N(CCO)C(=O)[C]1CNCC(CO)(C(N)=O)C1 + [H] (hydrogen atom)       380.1
C-H   CP(C)N(CCO)C(=O)C1CN[CH]C(CO)(C(N)=O)C1 + [H] (hydrogen atom)      388.3
N-H   CP(C)N(CCO)C(=O)C1C[N]CC(CO)(C(N)=O)C1 + [H] (hydrogen atom)       390.6
C-O   [CH2]C1(C(N)=O)CNCC(C(=O)N(CCO)P(C)C)C1 + [OH] (hydroxyl radical)  397.9
C-H   CP(C)N([CH]CO)C(=O)C1CNCC(CO)(C(N)=O)C1 + [H] (hydrogen atom)      398.8
C-H   CP(C)N(CCO)C(=O)C1CNCC([CH]O)(C(N)=O)C1 + [H] (hydrogen atom)      399.1
C-O   [CH2]CN(C(=O)C1CNCC(CO)(C(N)=O)C1)P(C)C + [OH] (hydroxyl radical)  401.9
C-H   [CH2]P(C)N(CCO)C(=O)C1CNCC(CO)(C(N)=O)C1 + [H] (hydrogen atom)     405.7
C-H   CP(C)N(CCO)C(=O)C1[CH]C(CO)(C(N)=O)CNC1 + [H] (hydrogen atom)      412.9
C-N   CP(C)N(CCO)C(=O)C1CNCC([C]=O)(CO)C1 + [NH2] (amino radical)        418.2
O-H   CP(C)N(CC[O])C(=O)C1CNCC(CO)(C(N)=O)C1 + [H] (hydrogen atom)       442.4
O-H   CP(C)N(CCO)C(=O)C1CNCC(C[O])(C(N)=O)C1 + [H] (hydrogen atom)       445.6
N-H   CP(C)N(CCO)C(=O)C1CNCC(CO)(C([NH])=O)C1 + [H] (hydrogen atom)      471.5

**CP(C)N(N)c1cccnc1**

bond  radicals formed                              enthalpy of homolysis (kJ/mol)
N-N   CP(C)[N]c1cccnc1 + [NH2] (amino radical)     210.7
N-P   C[P]C + N[N]c1cccnc1                         219.5
C-P   [CH3] (methyl radical) + C[P]N(N)c1cccnc1    302.2
N-H   CP(C)N([NH])c1cccnc1 + [H] (hydrogen atom)   339.5
C-N   CP(C)[N]N + [c]1cccnc1                       343.3
C-H   [CH2]P(C)N(N)c1cccnc1 + [H] (hydrogen atom)  414.1
C-H   CP(C)N(N)c1[c]nccc1 + [H] (hydrogen atom)    434.3
C-H   CP(C)N(N)c1cc[c]nc1 + [H] (hydrogen atom)    450.2
C-H   CP(C)N(N)c1[c]ccnc1 + [H] (hydrogen atom)    462.8
C-H   CP(C)N(N)c1c[c]cnc1 + [H] (hydrogen atom)    468.6

**CP(C)N(O)c1cnno1**

bond  radicals formed                             enthalpy of homolysis (kJ/mol)
N-O   CP(C)[N]c1cnno1 + [OH] (hydroxyl radical)   175.1
N-P   C[P]C + O[N]c1cnno1                         232.0
C-P   [CH3] (methyl radical) + C[P]N(O)c1cnno1    308.9
O-H   CP(C)N([O])c1cnno1 + [H] (hydrogen atom)    318.3
C-H   [CH2]P(C)N(O)c1cnno1 + [H] (hydrogen atom)  415.6
C-H   CP(C)N(O)c1[c]nno1 + [H] (hydrogen atom)    510.5

**CP(C)N(c1cn[nH]c1)c1cc(NO)cnn1**

bond  radicals formed                                             enthalpy of homolysis (kJ/mol)
N-O   CP(C)N(c1cn[nH]c1)c1cc([NH])cnn1 + [OH] (hydroxyl radical)  227.6
N-P   C[P]C + ONc1cnnc([N]c2cn[nH]c2)c1                           250.0
C-P   [CH3] (methyl radical) + C[P]N(c1cn[nH]c1)c1cc(NO)cnn1      300.5
O-H   CP(C)N(c1cn[nH]c1)c1cc(N[O])cnn1 + [H] (hydrogen atom)      308.5
N-H   CP(C)N(c1cn[nH]c1)c1cc([N]O)cnn1 + [H] (hydrogen atom)      322.0
C-N   CP(C)N(c1cn[nH]c1)c1c[c]cnn1 + [NH]O                        355.0
C-N   CP(C)[N]c1cn[nH]c1 + ONc1c[c]nnc1                           356.0
C-N   CP(C)[N]c1cc(NO)cnn1 + [c]1cn[nH]c1                         372.1
N-H   CP(C)N(C1=C[N]N=C1)c1cc(NO)cnn1 + [H] (hydrogen atom)       400.9
C-H   [CH2]P(C)N(c1cn[nH]c1)c1cc(NO)cnn1 + [H] (hydrogen atom)    412.1
C-H   CP(C)N(c1cn[nH]c1)c1cc(NO)[c]nn1 + [H] (hydrogen atom)      453.0
C-H   CP(C)N(c1cn[nH]c1)c1[c]c(NO)cnn1 + [H] (hydrogen atom)      473.3
C-H   CP(C)N(c1[c]n[nH]c1)c1cc(NO)cnn1 + [H] (hydrogen atom)      493.1
C-H   CP(C)N(c1[c][nH]nc1)c1cc(NO)cnn1 + [H] (hydrogen atom)      502.8

**CP(C)N1CCCOC1**

bond  radicals formed                          enthalpy of homolysis (kJ/mol)
C-P   [CH3] (methyl radical) + C[P]N1CCCOC1    298.3
N-P   C[P]C + C1C[N]COC1                       317.4
C-H   CP(C)N1[CH]CCOC1 + [H] (hydrogen atom)   390.0
C-H   CP(C)N1[CH]OCCC1 + [H] (hydrogen atom)   391.5
C-H   CP(C)N1CC[CH]OC1 + [H] (hydrogen atom)   401.7
C-H   [CH2]P(C)N1CCCOC1 + [H] (hydrogen atom)  405.4
C-H   CP(C)N1C[CH]COC1 + [H] (hydrogen atom)   421.4

**CP(C)NCC1CCNC1NN**

bond  radicals formed                             enthalpy of homolysis (kJ/mol)
C-N   CP(C)NCC1[CH]NCC1 + [NH]N                   273.0
N-N   CP(C)NCC1CCNC1[NH] + [NH2] (amino radical)  276.4
C-P   [CH3] (methyl radical) + C[P]NCC1CCNC1NN    293.1
C-N   CP(C)[NH] + [CH2]C1CCNC1NN                  311.9
N-P   C[P]C + [NH]CC1CCNC1NN                      326.6
N-H   CP(C)NCC1CCNC1[N]N + [H] (hydrogen atom)    329.2
C-C   [CH2]NP(C)C + NNC1[CH]CCN1                  336.3
N-H   CP(C)NCC1CCNC1N[NH] + [H] (hydrogen atom)   341.0
C-H   CP(C)N[CH]C1CCNC1NN + [H] (hydrogen atom)   377.0
C-H   CP(C)NCC1C[CH]NC1NN + [H] (hydrogen atom)   382.0
N-H   CP(C)[N]CC1CCNC1NN + [H] (hydrogen atom)    382.5
C-H   CP(C)NCC1CCN[C]1NN + [H] (hydrogen atom)    383.9
N-H   CP(C)NCC1CC[N]C1NN + [H] (hydrogen atom)    387.8
C-H   CP(C)NC[C]1CCNC1NN + [H] (hydrogen atom)    406.4
C-H   [CH2]P(C)NCC1CCNC1NN + [H] (hydrogen atom)  407.8
C-H   CP(C)NCC1[CH]CNC1NN + [H] (hydrogen atom)   409.9

**CP(C)Nc1ncco1**

bond  radicals formed                          enthalpy of homolysis (kJ/mol)
N-P   C[P]C + [NH]c1ncco1                      281.0
C-P   [CH3] (methyl radical) + C[P]Nc1ncco1    307.3
N-H   CP(C)[N]c1ncco1 + [H] (hydrogen atom)    360.4
C-H   [CH2]P(C)Nc1ncco1 + [H] (hydrogen atom)  415.3
C-N   CP(C)[NH] + [c]1ncco1                    434.4
C-H   CP(C)Nc1n[c]co1 + [H] (hydrogen atom)    497.2
C-H   CP(C)Nc1nc[c]o1 + [H] (hydrogen atom)    509.8

**CP(C)OB(O)c1cccc([Si](C)(C)C)c1**

bond  radicals formed                                            enthalpy of homolysis (kJ/mol)
C-P   [CH3] (methyl radical) + C[P]OB(O)c1cccc([Si](C)(C)C)c1    312.6
C-Si  C[Si](C)c1cccc(B(O)OP(C)C)c1 + [CH3] (methyl radical)      382.1
O-P   C[P]C + C[Si](C)(C)c1cccc(B([O])O)c1                       403.0
C-H   [CH2]P(C)OB(O)c1cccc([Si](C)(C)C)c1 + [H] (hydrogen atom)  414.7
C-H   [CH2][Si](C)(C)c1cccc(B(O)OP(C)C)c1 + [H] (hydrogen atom)  424.7
C-Si  CP(C)OB(O)c1c[c]ccc1 + C[Si](C)C                           429.9
B-O   CP(C)[O] + C[Si](C)(C)c1cccc([B]O)c1                       458.2
C-H   CP(C)OB(O)c1cc[c]c([Si](C)(C)C)c1 + [H] (hydrogen atom)    461.6
C-H   CP(C)OB(O)c1[c]c([Si](C)(C)C)ccc1 + [H] (hydrogen atom)    461.9
C-H   CP(C)OB(O)c1c[c]cc([Si](C)(C)C)c1 + [H] (hydrogen atom)    468.1
C-H   CP(C)OB(O)c1[c]ccc([Si](C)(C)C)c1 + [H] (hydrogen atom)    470.5
C-B   CP(C)O[B]O + C[Si](C)(C)c1c[c]ccc1                         496.4
B-O   CP(C)O[B]c1cccc([Si](C)(C)C)c1 + [OH] (hydroxyl radical)   625.5